**Conformers, calculated (isolated molecules, atoms numbered as in the SMILES, hydrogens last, machine-learned potential, ±0.004 eV)**

**CS/C(=N/O)c1cccc(OC(F)(F)F)c1SC**

conformer,shape,energy above the lowest (eV)
1,C1-S2-C3-N4 -3°; C3-N4-O5-H22 178°; S2-C3-C6-C7 81°; C9-C10-O11-C12 -77°; C10-O11-C12-F13 -170°,0.000
2,C1-S2-C3-N4 5°; C3-N4-O5-H22 177°; S2-C3-C6-C7 -86°; C9-C10-O11-C12 -78°; C10-O11-C12-F13 -51°,0.002
3,C1-S2-C3-N4 -4°; C3-N4-O5-H22 -178°; S2-C3-C6-C7 82°; C9-C10-O11-C12 15°; C10-O11-C12-F13 -68°,0.029
4,C1-S2-C3-N4 2°; C3-N4-O5-H22 176°; S2-C3-C6-C7 -71°; C9-C10-O11-C12 9°; C10-O11-C12-F13 57°,0.030

**CS/C(=N\O)c1cccc(OC(F)(F)F)c1SC**

conformer,shape,energy above the lowest (eV)
1,C1-S2-C3-N4 176°; C3-N4-O5-H22 179°; S2-C3-C6-C7 -94°; C9-C10-O11-C12 3°; C10-O11-C12-F13 59°,0.000
2,C1-S2-C3-N4 48°; C3-N4-O5-H22 180°; S2-C3-C6-C7 -107°; C9-C10-O11-C12 -75°; C10-O11-C12-F13 71°,0.037
3,C1-S2-C3-N4 -48°; C3-N4-O5-H22 -180°; S2-C3-C6-C7 107°; C9-C10-O11-C12 11°; C10-O11-C12-F13 175°,0.066
4,C1-S2-C3-N4 -45°; C3-N4-O5-H22 -178°; S2-C3-C6-C7 100°; C9-C10-O11-C12 -83°; C10-O11-C12-F13 -52°,0.079
5,C1-S2-C3-N4 -78°; C3-N4-O5-H22 -8°; S2-C3-C6-C7 -120°; C9-C10-O11-C12 -9°; C10-O11-C12-F13 -56°,0.128